# Conformers (calculated, isolated molecules, atoms numbered as in the SMILES, hydrogens last, ±0.1 kcal/mol)

## CP(C)CC(=S)OCB(O)O

conformer: shape | relative energy (kcal/mol)
1: C1-P2-C4-C5 -102°; P2-C4-C5-S6 -113°; C4-C5-O7-C8 -168°; C5-O7-C8-B9 72°; O7-C8-B9-O10 11° | 0.00
2: C1-P2-C4-C5 -169°; P2-C4-C5-S6 -81°; C4-C5-O7-C8 -178°; C5-O7-C8-B9 61°; O7-C8-B9-O10 37° | 1.67
3: C1-P2-C4-C5 75°; P2-C4-C5-S6 88°; C4-C5-O7-C8 177°; C5-O7-C8-B9 62°; O7-C8-B9-O10 -157° | 5.00
4: C1-P2-C4-C5 73°; P2-C4-C5-S6 86°; C4-C5-O7-C8 175°; C5-O7-C8-B9 82°; O7-C8-B9-O10 -18° | 5.43
5: C1-P2-C4-C5 -168°; P2-C4-C5-S6 -86°; C4-C5-O7-C8 -177°; C5-O7-C8-B9 176°; O7-C8-B9-O10 -4° | 6.76

## CP(C)c1ncnc2c(O)c(OC(F)(F)F)ncc12

1: C1-P2-C4-N5 -109°; C8-C9-O10-H27 0°; C9-C11-O12-C13 -179°; C11-O12-C13-F14 -62°; hydrogen bond O10-H···N7 2.17 Å | 0.00
2: C1-P2-C4-N5 51°; C8-C9-O10-H27 0°; C9-C11-O12-C13 180°; C11-O12-C13-F14 62°; hydrogen bond O10-H···N7 2.18 Å | 0.95
3: C1-P2-C4-N5 109°; C8-C9-O10-H27 0°; C9-C11-O12-C13 73°; C11-O12-C13-F14 134°; hydrogen bond O10-H···N7 2.17 Å | 2.52